## Reaction enthalpies from bond strengths (calculated, gas phase, 298.15 K, bond dissociation enthalpies in kJ/mol, machine-learned potential, ±2 kJ/mol)

C=CC=C(C=O)c1ccc(C(F)(F)F)cc1 + hydrogen bromide, Br -> O=CBr + C=CC=Cc1ccc(C(F)(F)F)cc1: ΔH 17.5 kJ/mol
  broken: C-C in C=CC=C(C=O)c1ccc(C(F)(F)F)cc1 376.2, Br-H in hydrogen bromide, Br 364.7
  formed: C-Br in O=CBr 283.1, C-H in C=CC=Cc1ccc(C(F)(F)F)cc1 440.3

OCCc1nnon1 + hydrogen, [H][H] -> Cc1nnon1 + methanol, CO: ΔH -28.9 kJ/mol
  broken: C-C in OCCc1nnon1 330.9, H-H in hydrogen, [H][H] 435.4
  formed: C-H in Cc1nnon1 393.6, C-H in methanol, CO 401.6

FCc1cccc(F)c1 + hydrogen bromide, Br -> FCc1cccc(Br)c1 + hydrogen fluoride, F: ΔH -19.1 kJ/mol
  broken: C-F in FCc1cccc(F)c1 529.5, Br-H in hydrogen bromide, Br 364.7
  formed: C-Br in FCc1cccc(Br)c1 343.0, F-H in hydrogen fluoride, F 570.3